Conformers (calculated, isolated molecules, atoms numbered as in the SMILES, hydrogens last, machine-learned potential, ±0.1 kcal/mol)

**C[S@@](=O)/C=C\C(=O)CCCO**

conformer: shape | ΔE (kcal/mol)
1: C1-S2-C4-C5 90°; C4-C5-C6-O7 -16°; C5-C6-C8-C9 -172°; C6-C8-C9-C10 71°; C8-C9-C10-O11 60° | 0.00
2: C1-S2-C4-C5 89°; C4-C5-C6-O7 -15°; C5-C6-C8-C9 -177°; C6-C8-C9-C10 -179°; C8-C9-C10-O11 -60° | 0.55
3: C1-S2-C4-C5 90°; C4-C5-C6-O7 -15°; C5-C6-C8-C9 172°; C6-C8-C9-C10 69°; C8-C9-C10-O11 -88°; hydrogen bond O11-H···O7 1.90 Å | 0.59
4: C1-S2-C4-C5 90°; C4-C5-C6-O7 -17°; C5-C6-C8-C9 -179°; C6-C8-C9-C10 -176°; C8-C9-C10-O11 60° | 0.69
5: C1-S2-C4-C5 89°; C4-C5-C6-O7 -15°; C5-C6-C8-C9 180°; C6-C8-C9-C10 -180°; C8-C9-C10-O11 179° | 1.77

**CC(=O)C[SiH2]OCBr**

1: C1-C2-C4-Si5 86°; C2-C4-Si5-O6 62°; C4-Si5-O6-C7 -51°; Si5-O6-C7-Br8 -55° | 0.00
2: C1-C2-C4-Si5 166°; C2-C4-Si5-O6 -66°; C4-Si5-O6-C7 50°; Si5-O6-C7-Br8 -86° | 0.43
3: C1-C2-C4-Si5 91°; C2-C4-Si5-O6 -64°; C4-Si5-O6-C7 -94°; Si5-O6-C7-Br8 73° | 0.43
4: C1-C2-C4-Si5 -173°; C2-C4-Si5-O6 173°; C4-Si5-O6-C7 90°; Si5-O6-C7-Br8 -76° | 1.25
5: C1-C2-C4-Si5 102°; C2-C4-Si5-O6 -162°; C4-Si5-O6-C7 -86°; Si5-O6-C7-Br8 75° | 1.47

**N#CCC(=O)OC(=O)CS**

1: C2-C3-C4-O5 6°; C3-C4-O6-C7 -161°; C4-O6-C7-O8 -150°; O6-C7-C9-S10 45°; C7-C9-S10-H15 66° | 0.00
2: C2-C3-C4-O5 145°; C3-C4-O6-C7 -47°; C4-O6-C7-O8 -13°; O6-C7-C9-S10 73°; C7-C9-S10-H15 -67° | 0.04
3: C2-C3-C4-O5 133°; C3-C4-O6-C7 -62°; C4-O6-C7-O8 -9°; O6-C7-C9-S10 -90°; C7-C9-S10-H15 64° | 0.30
4: C2-C3-C4-O5 2°; C3-C4-O6-C7 165°; C4-O6-C7-O8 150°; O6-C7-C9-S10 -45°; C7-C9-S10-H15 101° | 0.71
5: C2-C3-C4-O5 128°; C3-C4-O6-C7 -178°; C4-O6-C7-O8 38°; O6-C7-C9-S10 65°; C7-C9-S10-H15 -74° | 0.76

**Nc1ccc([C@@H]2C(=O)OC[C@@H]2O)cc1**

1: H15-N1-C2-C3 26°; C4-C5-C6-C7 -152°; C10-C11-O12-H23 -158° | 0.00
2: H15-N1-C2-C3 -159°; C4-C5-C6-C7 -151°; C10-C11-O12-H23 -158° | 0.17
3: H15-N1-C2-C3 -26°; C4-C5-C6-C7 23°; C10-C11-O12-H23 -75° | 1.35